Conformers, calculated (gas phase, atoms numbered as in the SMILES, hydrogens last, from a machine-learned potential, ±0.4 kJ/mol)

**NCCOCc1ccccc1**

conformer  shape                                                                                       relative energy (kJ/mol)
1          H12-N1-C2-C3 61°; N1-C2-C3-O4 64°; C2-C3-O4-C5 -173°; C3-O4-C5-C6 71°; O4-C5-C6-C7 50°      0.0
2          H12-N1-C2-C3 -62°; N1-C2-C3-O4 63°; C2-C3-O4-C5 -177°; C3-O4-C5-C6 69°; O4-C5-C6-C7 41°     0.0
3          H12-N1-C2-C3 -64°; N1-C2-C3-O4 -60°; C2-C3-O4-C5 178°; C3-O4-C5-C6 69°; O4-C5-C6-C7 49°     0.2
4          H12-N1-C2-C3 178°; N1-C2-C3-O4 -64°; C2-C3-O4-C5 176°; C3-O4-C5-C6 -177°; O4-C5-C6-C7 55°   1.9
5          H12-N1-C2-C3 -62°; N1-C2-C3-O4 -61°; C2-C3-O4-C5 178°; C3-O4-C5-C6 -179°; O4-C5-C6-C7 144°  2.7

**CC(C)[C@@H]1CCC[C@@H](Cl)N1**

conformer  shape                                                    relative energy (kJ/mol)
1          C1-C2-C4-C5 -69°; C2 on C4 equatorial; Cl9 on C8 axial   0.0
2          C1-C2-C4-C5 -60°                                         24.2
3          C1-C2-C4-C5 -166°; C2 on C4 equatorial; Cl9 on C8 axial  25.6

**C=CC/C=C/[C@@H](CC(=O)O)OC=C**

conformer  shape                                                                                      relative energy (kJ/mol)
1          C1-C2-C3-C4 117°; C2-C3-C4-C5 114°; C4-C5-C6-C7 106°; C5-C6-C7-C8 -59°; C6-C7-C8-O9 121°   0.0
2          C1-C2-C3-C4 -116°; C2-C3-C4-C5 10°; C4-C5-C6-C7 110°; C5-C6-C7-C8 -173°; C6-C7-C8-O9 33°   0.5
3          C1-C2-C3-C4 11°; C2-C3-C4-C5 -116°; C4-C5-C6-C7 109°; C5-C6-C7-C8 -77°; C6-C7-C8-O9 -32°   0.8
4          C1-C2-C3-C4 -121°; C2-C3-C4-C5 118°; C4-C5-C6-C7 109°; C5-C6-C7-C8 -172°; C6-C7-C8-O9 30°  1.3
5          C1-C2-C3-C4 12°; C2-C3-C4-C5 -115°; C4-C5-C6-C7 6°; C5-C6-C7-C8 -76°; C6-C7-C8-O9 -35°     1.8

**C=CC/C=C\[C@@H](CC(=O)O)OC=C**

conformer  shape                                                                                      relative energy (kJ/mol)
1          C1-C2-C3-C4 -125°; C2-C3-C4-C5 124°; C4-C5-C6-C7 108°; C5-C6-C7-C8 -71°; C6-C7-C8-O9 -28°  0.0
2          C1-C2-C3-C4 115°; C2-C3-C4-C5 -90°; C4-C5-C6-C7 98°; C5-C6-C7-C8 -169°; C6-C7-C8-O9 36°    0.1
3          C1-C2-C3-C4 118°; C2-C3-C4-C5 123°; C4-C5-C6-C7 102°; C5-C6-C7-C8 -174°; C6-C7-C8-O9 34°   2.9
4          C1-C2-C3-C4 -122°; C2-C3-C4-C5 107°; C4-C5-C6-C7 109°; C5-C6-C7-C8 -77°; C6-C7-C8-O9 -37°  4.5
5          C1-C2-C3-C4 117°; C2-C3-C4-C5 114°; C4-C5-C6-C7 110°; C5-C6-C7-C8 -72°; C6-C7-C8-O9 128°   6.9